# Effects of one substituent, calculated (isolated molecules, 298.15 K, ±0.02 eV)

## Bond dissociation enthalpy

| substituent | molecule | product | bond dissociation enthalpy (eV) |
| --- | --- | --- | --- |
| H | COC(=O)CCC(=O)O | COC(=O)CC[C]=O + [OH] | 4.780 |
| acetoxy | COC(=O)CC(OC(C)=O)C(=O)O | COC(=O)CC([C]=O)OC(C)=O + [OH] | 4.713 |
| methyl | COC(=O)CC(C)C(=O)O | COC(=O)CC(C)[C]=O + [OH] | 4.770 |
| difluoromethyl | COC(=O)CC(C(=O)O)C(F)F | COC(=O)CC([C]=O)C(F)F + [OH] | 4.783 |
| acetyl | COC(=O)CC(C(C)=O)C(=O)O | COC(=O)CC([C]=O)C(C)=O + [OH] | 4.753 |
| cyclopropyl | COC(=O)CC(C(=O)O)C1CC1 | COC(=O)CC([C]=O)C1CC1 + [OH] | 4.733 |
| methylsulfonyl | COC(=O)CC(C(=O)O)S(C)(=O)=O | COC(=O)CC([C]=O)S(C)(=O)=O + [OH] | 4.794 |
| tert-butyl | COC(=O)CC(C(=O)O)C(C)(C)C | COC(=O)CC([C]=O)C(C)(C)C + [OH] | 4.724 |

| substituent | molecule | product | bond dissociation enthalpy (eV) |
| --- | --- | --- | --- |
| aminomethyl | NCc1ccc2cc(Cl)oc2c1 | NCc1[c]cc2cc(Cl)oc2c1 + [H] | 4.896 |
| chloro | Clc1ccc2cc(Cl)oc2c1 | Clc1[c]cc2cc(Cl)oc2c1 + [H] | 4.985 |
| cyclopropyl | Clc1cc2ccc(C3CC3)cc2o1 | Clc1cc2c[c]c(C3CC3)cc2o1 + [H] | 4.885 |
| dimethylamino | CN(C)c1ccc2cc(Cl)oc2c1 | CN(C)c1[c]cc2cc(Cl)oc2c1 + [H] | 4.838 |
| ethynyl | C#Cc1ccc2cc(Cl)oc2c1 | C#Cc1[c]cc2cc(Cl)oc2c1 + [H] | 4.966 |
| carbamoyl | NC(=O)c1ccc2cc(Cl)oc2c1 | NC(=O)c1[c]cc2cc(Cl)oc2c1 + [H] | 4.829 |
| H | Clc1cc2ccccc2o1 | Clc1cc2c[c]ccc2o1 + [H] | 4.912 |
| acetyl | CC(=O)c1ccc2cc(Cl)oc2c1 | CC(=O)c1[c]cc2cc(Cl)oc2c1 + [H] | 4.875 |
| cyano | N#Cc1ccc2cc(Cl)oc2c1 | N#Cc1[c]cc2cc(Cl)oc2c1 + [H] | 4.990 |
| formyl | O=Cc1ccc2cc(Cl)oc2c1 | O=Cc1[c]cc2cc(Cl)oc2c1 + [H] | 4.943 |
| methylthio | CSc1ccc2cc(Cl)oc2c1 | CSc1[c]cc2cc(Cl)oc2c1 + [H] | 4.906 |
| acetamido | CC(=O)Nc1ccc2cc(Cl)oc2c1 | CC(=O)Nc1[c]cc2cc(Cl)oc2c1 + [H] | 4.921 |

## Proton affinity

| substituent | molecule | product | proton affinity (eV) |
| --- | --- | --- | --- |
| methoxy | COc1cc(OC(C)=O)no1 | COc1cc(OC(C)=O)[nH+]o1 | 9.417 |
| vinyl | C=Cc1cc(OC(C)=O)no1 | C=Cc1cc(OC(C)=O)[nH+]o1 | 9.322 |
| cyclopropyl | CC(=O)Oc1cc(C2CC2)on1 | CC(=O)Oc1cc(C2CC2)o[nH+]1 | 9.465 |
| acetoxy | CC(=O)Oc1cc(OC(C)=O)on1 | CC(=O)Oc1cc(OC(C)=O)o[nH+]1 | 9.341 |
| difluoromethyl | CC(=O)Oc1cc(C(F)F)on1 | CC(=O)Oc1cc(C(F)F)o[nH+]1 | 8.915 |
| benzyl | CC(=O)Oc1cc(Cc2ccccc2)on1 | CC(=O)Oc1cc(Cc2ccccc2)o[nH+]1 | 9.402 |
| bromo | CC(=O)Oc1cc(Br)on1 | CC(=O)Oc1cc(Br)o[nH+]1 | 9.045 |
| H | CC(=O)Oc1ccon1 | CC(=O)Oc1cco[nH+]1 | 9.128 |
| ethynyl | C#Cc1cc(OC(C)=O)no1 | C#Cc1cc(OC(C)=O)[nH+]o1 | 9.147 |
| acetamido | CC(=O)Nc1cc(OC(C)=O)no1 | CC(=O)Nc1cc(OC(C)=O)[nH+]o1 | 9.475 |
| methoxycarbonyl | COC(=O)c1cc(OC(C)=O)no1 | COC(=O)c1cc(OC(C)=O)[nH+]o1 | 9.058 |
| isopropyl | CC(=O)Oc1cc(C(C)C)on1 | CC(=O)Oc1cc(C(C)C)o[nH+]1 | 9.429 |